# Bonds broken and formed, computed (gas phase, 298.15 K, bond dissociation enthalpies in kcal/mol, machine-learned potential, ±0.5 kcal/mol)

CC#CC(O)CB(O)O + hydrogen bromide, Br -> bromomethane, CBr + C#CC(O)CB(O)O; broken C-C in CC#CC(O)CB(O)O 126.3, Br-H in hydrogen bromide, Br 87.2; formed C-Br in bromomethane, CBr 70.2, C-H in C#CC(O)CB(O)O 133.4; ΔH 213.5 - 203.6 = 9.9 kcal/mol

COc1ccc(C(C)C(=O)O)cc1 + ammonia, N -> COc1ccc(C(C)C(N)=O)cc1 + water, O; broken C-O in COc1ccc(C(C)C(=O)O)cc1 109.2, N-H in ammonia, N 107.2; formed C-N in COc1ccc(C(C)C(N)=O)cc1 99.3, O-H in water, O 118.6; ΔH 216.4 - 217.9 = -1.5 kcal/mol

CC(CC(N)=O)N(C)C + ammonia, N -> CC(N)CC(N)=O + dimethylamine, CNC; broken C-N in CC(CC(N)=O)N(C)C 79.7, N-H in ammonia, N 107.2; formed C-N in CC(N)CC(N)=O 88.0, N-H in dimethylamine, CNC 93.8; ΔH 186.9 - 181.8 = 5.1 kcal/mol

CN(C)C1CC(C#N)CCC1=O + chlorine, ClCl -> CN(C)C1C(=O)CCC(C#N)C1Cl + hydrogen chloride, Cl; broken C-H in CN(C)C1CC(C#N)CCC1=O 101.0, Cl-Cl in chlorine, ClCl 57.8; formed C-Cl in CN(C)C1C(=O)CCC(C#N)C1Cl 83.1, H-Cl in hydrogen chloride, Cl 103.0; ΔH 158.8 - 186.1 = -27.3 kcal/mol

CC#CC(=O)CC(=O)C(=O)O + hydrogen chloride, Cl -> O=C(C#CCCl)CC(=O)C(=O)O + hydrogen, [H][H]; broken C-H in CC#CC(=O)CC(=O)C(=O)O 90.6, Cl-H in hydrogen chloride, Cl 103.0; formed C-Cl in O=C(C#CCCl)CC(=O)C(=O)O 67.8, H-H in hydrogen, [H][H] 104.1; ΔH 193.6 - 171.9 = 21.7 kcal/mol